Conformers of O=CC[C@@H](O)Cc1ccc([N+](=O)[O-])cc1 (computed, gas phase, atoms numbered as in the SMILES, hydrogens last, ±0.004 eV)

conformer: shape, relative energy (eV)
1: O1-C2-C3-C4 -8°; C2-C3-C4-O5 61°; C3-C4-O5-H20 -62°; C3-C4-C6-C7 -55°; C4-C6-C7-C8 106°; hydrogen bond O5-H···O1 2.09 Å, 0.000
2: O1-C2-C3-C4 -4°; C2-C3-C4-O5 61°; C3-C4-O5-H20 -64°; C3-C4-C6-C7 63°; C4-C6-C7-C8 72°; hydrogen bond O5-H···O1 2.12 Å, 0.006
3: O1-C2-C3-C4 -2°; C2-C3-C4-O5 167°; C3-C4-O5-H20 -178°; C3-C4-C6-C7 178°; C4-C6-C7-C8 95°, 0.057
4: O1-C2-C3-C4 30°; C2-C3-C4-O5 -50°; C3-C4-O5-H20 41°; C3-C4-C6-C7 -57°; C4-C6-C7-C8 -80°; hydrogen bond O5-H···O1 1.93 Å, 0.092